**Conformers (computed, isolated molecules, atoms numbered as in the SMILES, hydrogens last, machine-learned potential, ±0.004 eV)**

ClC/C=N/CC1CC1

| conformer | shape | ΔE (eV) |
| --- | --- | --- |
| 1 | Cl1-C2-C3-N4 -125°; C3-N4-C5-C6 -118°; N4-C5-C6-C7 85° | 0.000 |
| 2 | Cl1-C2-C3-N4 -126°; C3-N4-C5-C6 117°; N4-C5-C6-C7 -155° | 0.002 |
| 3 | Cl1-C2-C3-N4 -128°; C3-N4-C5-C6 -122°; N4-C5-C6-C7 -151° | 0.018 |
| 4 | Cl1-C2-C3-N4 123°; C3-N4-C5-C6 126°; N4-C5-C6-C7 36° | 0.021 |

ClC/N=C\CC1CC1

| conformer | shape | ΔE (eV) |
| --- | --- | --- |
| 1 | Cl1-C2-N3-C4 72°; N3-C4-C5-C6 -114°; C4-C5-C6-C7 -80° | 0.000 |
| 2 | Cl1-C2-N3-C4 79°; N3-C4-C5-C6 -133°; C4-C5-C6-C7 85° | 0.006 |
| 3 | Cl1-C2-N3-C4 -69°; N3-C4-C5-C6 -138°; C4-C5-C6-C7 155° | 0.011 |

ClC/N=C/CCc1ccccc1

| conformer | shape | ΔE (eV) |
| --- | --- | --- |
| 1 | Cl1-C2-N3-C4 107°; N3-C4-C5-C6 92°; C4-C5-C6-C7 57°; C5-C6-C7-C8 83° | 0.000 |
| 2 | Cl1-C2-N3-C4 111°; N3-C4-C5-C6 -3°; C4-C5-C6-C7 178°; C5-C6-C7-C8 83° | 0.001 |
| 3 | Cl1-C2-N3-C4 118°; N3-C4-C5-C6 19°; C4-C5-C6-C7 72°; C5-C6-C7-C8 -101° | 0.001 |
| 4 | Cl1-C2-N3-C4 114°; N3-C4-C5-C6 111°; C4-C5-C6-C7 61°; C5-C6-C7-C8 77° | 0.004 |
| 5 | Cl1-C2-N3-C4 115°; N3-C4-C5-C6 -113°; C4-C5-C6-C7 -62°; C5-C6-C7-C8 99° | 0.020 |